Calculated vibrations (gas phase, harmonic)

C[C@H]1C[C@H]([C@@H](O)C(C)(C)C[Si](C)(C)C)CCS1, C14H30OSSi:

Vibrational wavenumbers, cm⁻¹: 26, 39, 45, 90, 101, 112, 125, 149, 155, 166, 183, 195, 203, 209, 220, 226, 230, 236, 248, 273, 285, 290, 299, 324, 335, 357, 364, 395, 397, 423, 445, 470, 513, 563, 624, 649, 665, 678, 680, 694, 702, 707, 711, 778, 811, 814, 838, 851, 862, 868, 886, 901, 915, 942, 954, 962, 990, 997, 1025, 1043, 1057, 1082, 1102, 1107, 1128, 1161, 1182, 1185, 1193, 1207, 1258, 1268, 1284, 1288, 1289, 1293, 1297, 1303, 1311, 1320, 1348, 1362, 1382, 1392, 1402, 1410, 1414, 1419, 1431, 1452, 1459, 1461, 1462, 1471, 1472, 1473, 1476, 1478, 1487, 1495, 1498, 1499, 1505, 1515, 1520, 2980, 3012, 3024, 3024, 3026, 3027, 3028, 3030, 3031, 3036, 3039, 3041, 3047, 3054, 3079, 3084, 3099, 3103, 3104, 3105, 3107, 3108, 3109, 3111, 3113, 3115, 3118, 3123, 3133, 3822
Zero-point energy: 1099 kJ/mol
Entropy at 298.15 K (vibrations below 60 cm^-1 counted as 60): 636.0 J/(mol K)
Rotational constants (GHz): 0.753, 0.176, 0.169

C[C@H]1C[C@H]([C@H](O)S[C@H]2CCSCO2)CS1, C10H18O2S3:

Vibrational wavenumbers, cm⁻¹: 32, 35, 59, 74, 99, 110, 134, 152, 195, 237, 249, 294, 310, 333, 348, 354, 393, 407, 430, 465, 486, 530, 573, 590, 598, 683, 691, 725, 748, 770, 810, 828, 862, 877, 897, 918, 948, 979, 999, 1020, 1022, 1039, 1061, 1064, 1087, 1105, 1124, 1139, 1157, 1168, 1207, 1232, 1238, 1257, 1276, 1290, 1295, 1309, 1322, 1332, 1350, 1356, 1360, 1377, 1383, 1390, 1415, 1449, 1469, 1473, 1480, 1483, 1495, 1500, 1504, 2984, 3030, 3032, 3048, 3048, 3052, 3057, 3059, 3076, 3082, 3097, 3102, 3108, 3122, 3126, 3143, 3146, 3728
Zero-point energy: 727 kJ/mol
Entropy at 298.15 K (vibrations below 60 cm^-1 counted as 60): 536.1 J/(mol K)
Rotational constants (GHz): 1.210, 0.177, 0.166

C[C@H]1C[C@H]([C@@H](O)S[C@@H]2CCSCO2)CS1, C10H18O2S3:

Vibrational wavenumbers, cm⁻¹: 27, 38, 50, 76, 90, 111, 131, 142, 218, 244, 251, 280, 305, 319, 335, 360, 368, 402, 428, 460, 465, 530, 534, 548, 596, 681, 691, 748, 761, 771, 810, 840, 863, 892, 895, 922, 977, 990, 1006, 1019, 1032, 1057, 1064, 1078, 1086, 1088, 1114, 1140, 1157, 1179, 1208, 1230, 1236, 1253, 1260, 1287, 1295, 1314, 1314, 1322, 1346, 1352, 1362, 1365, 1377, 1393, 1415, 1442, 1471, 1475, 1481, 1484, 1495, 1500, 1504, 2980, 2981, 3014, 3031, 3034, 3043, 3044, 3048, 3055, 3076, 3106, 3109, 3114, 3119, 3125, 3127, 3141, 3755
Zero-point energy: 725 kJ/mol
Entropy at 298.15 K (vibrations below 60 cm^-1 counted as 60): 538.6 J/(mol K)
Rotational constants (GHz): 1.344, 0.163, 0.153

C[C@H]1C[C@](C)(N(C)C/C=N/c2cnc(C(N)=O)nn2)CN1, C13H21N7O:

Vibrational wavenumbers, cm⁻¹: 18, 21, 26, 37, 45, 70, 89, 128, 164, 171, 211, 223, 237, 244, 253, 258, 263, 299, 313, 321, 344, 366, 374, 395, 407, 413, 441, 460, 495, 502, 518, 580, 604, 623, 634, 649, 653, 736, 755, 773, 826, 842, 854, 865, 875, 896, 913, 937, 958, 972, 974, 1009, 1037, 1052, 1068, 1082, 1099, 1117, 1122, 1128, 1133, 1154, 1166, 1180, 1202, 1218, 1229, 1261, 1269, 1279, 1293, 1305, 1316, 1327, 1348, 1364, 1368, 1381, 1383, 1408, 1413, 1417, 1454, 1456, 1468, 1477, 1491, 1494, 1501, 1503, 1504, 1507, 1510, 1525, 1548, 1597, 1606, 1700, 1788, 2977, 3004, 3027, 3032, 3033, 3037, 3044, 3052, 3080, 3083, 3103, 3106, 3107, 3108, 3119, 3126, 3135, 3187, 3495, 3602, 3749
Zero-point energy: 924 kJ/mol
Entropy at 298.15 K (vibrations below 60 cm^-1 counted as 60): 621.4 J/(mol K)
Rotational constants (GHz): 0.625, 0.119, 0.109

C[C@H]1C[C@](C)(N(C)C/C=N\c2cnc(C(N)=O)nn2)CN1, C13H21N7O:

Vibrational wavenumbers, cm⁻¹: 25, 38, 56, 59, 66, 95, 114, 131, 159, 180, 202, 216, 237, 253, 264, 275, 289, 293, 322, 330, 342, 363, 369, 394, 404, 449, 467, 479, 486, 517, 548, 580, 584, 612, 622, 653, 714, 728, 751, 796, 823, 838, 840, 858, 887, 899, 925, 940, 950, 953, 969, 1001, 1010, 1053, 1063, 1074, 1091, 1098, 1105, 1120, 1143, 1152, 1157, 1186, 1213, 1218, 1219, 1254, 1260, 1281, 1293, 1311, 1329, 1334, 1337, 1368, 1386, 1394, 1400, 1406, 1420, 1427, 1445, 1456, 1463, 1478, 1494, 1495, 1498, 1502, 1505, 1508, 1518, 1524, 1528, 1598, 1608, 1724, 1777, 2948, 2953, 2974, 3012, 3031, 3032, 3046, 3067, 3069, 3072, 3105, 3110, 3114, 3116, 3117, 3122, 3129, 3184, 3523, 3601, 3744
Zero-point energy: 925 kJ/mol
Entropy at 298.15 K (vibrations below 60 cm^-1 counted as 60): 608.0 J/(mol K)
Rotational constants (GHz): 0.377, 0.338, 0.226

C[C@H]1C[C@@](C)(N(C)C/C=N\c2cnc(C(N)=O)nn2)CN1, C13H21N7O:

Vibrational wavenumbers, cm⁻¹: 19, 27, 36, 49, 61, 77, 89, 116, 151, 165, 185, 213, 230, 248, 260, 264, 273, 290, 302, 326, 341, 356, 368, 377, 400, 440, 453, 480, 489, 510, 526, 584, 616, 625, 651, 653, 709, 730, 753, 779, 796, 838, 842, 848, 861, 907, 909, 935, 941, 962, 973, 976, 1012, 1024, 1059, 1067, 1080, 1098, 1115, 1123, 1141, 1142, 1159, 1169, 1200, 1229, 1233, 1258, 1263, 1295, 1297, 1311, 1321, 1329, 1358, 1364, 1378, 1389, 1392, 1408, 1412, 1424, 1457, 1462, 1464, 1477, 1493, 1494, 1497, 1501, 1503, 1505, 1518, 1524, 1543, 1594, 1605, 1729, 1784, 2944, 2973, 3023, 3031, 3032, 3034, 3049, 3075, 3077, 3096, 3103, 3107, 3110, 3113, 3116, 3124, 3133, 3175, 3559, 3600, 3746
Zero-point energy: 924 kJ/mol
Entropy at 298.15 K (vibrations below 60 cm^-1 counted as 60): 618.3 J/(mol K)
Rotational constants (GHz): 0.386, 0.312, 0.218